Reaction thermochemistry (computed, isolated molecules, 298.15 K, ±0.7 kcal/mol)

{"reaction": "Sc1cc(S)[nH]n1 + chlorine, ClCl -> Sc1n[nH]c(S)c1Cl + hydrogen chloride, Cl", "type": "chlorination of the aromatic ring", "delta_h_kcal_per_mol": -26.0, "gibbs_energy_of_reaction_kcal_per_mol": -25.7}
{"reaction": "Sc1cc(S)[nH]n1 + nitric acid, O[N+](=O)[O-] -> O=[N+]([O-])c1c(S)n[nH]c1S + water, O", "type": "nitration of the aromatic ring with nitric acid", "delta_h_kcal_per_mol": -28.7, "gibbs_energy_of_reaction_kcal_per_mol": -26.3}
{"reaction": "CCc1cccnc1Cc1ccccc1 + chlorine, ClCl -> ClCCc1cccnc1Cc1ccccc1 + hydrogen chloride, Cl", "type": "chlorination of a saturated carbon", "delta_h_kcal_per_mol": -29.5, "gibbs_energy_of_reaction_kcal_per_mol": -28.7}
{"reaction": "CCc1cccnc1Cc1ccccc1 + chlorine, ClCl -> CCc1cccnc1Cc1ccccc1Cl + hydrogen chloride, Cl", "type": "chlorination of the aromatic ring", "delta_h_kcal_per_mol": -29.9, "gibbs_energy_of_reaction_kcal_per_mol": -29.0}
{"reaction": "FC(F)(F)CO[SiH3] + methane, C -> CC(F)(F)F + CO[SiH3]", "type": "exchange of groups with methane", "delta_h_kcal_per_mol": 0.6, "gibbs_energy_of_reaction_kcal_per_mol": -1.1}
{"reaction": "FC(F)(F)CO[SiH3] + chlorine, ClCl -> FC(F)(F)C(Cl)O[SiH3] + hydrogen chloride, Cl", "type": "chlorination of a saturated carbon", "delta_h_kcal_per_mol": -27.3, "gibbs_energy_of_reaction_kcal_per_mol": -26.4}
{"reaction": "Cc1c(Cl)cccc1Cc1ccccc1 + chlorine, ClCl -> Cc1c(Cl)cccc1Cc1cccc(Cl)c1 + hydrogen chloride, Cl", "type": "chlorination of the aromatic ring", "delta_h_kcal_per_mol": -29.5, "gibbs_energy_of_reaction_kcal_per_mol": -28.6}
{"reaction": "Cc1c(Cl)cccc1Cc1ccccc1 + nitric acid, O[N+](=O)[O-] -> Cc1c(Cc2ccccc2)ccc([N+](=O)[O-])c1Cl + water, O", "type": "nitration of the aromatic ring with nitric acid", "delta_h_kcal_per_mol": -23.7, "gibbs_energy_of_reaction_kcal_per_mol": -21.8}
{"reaction": "CCc1cnccc1SC + chlorine, ClCl -> CSc1ccncc1CCCl + hydrogen chloride, Cl", "type": "chlorination of a saturated carbon", "delta_h_kcal_per_mol": -28.6, "gibbs_energy_of_reaction_kcal_per_mol": -28.1}
{"reaction": "CCc1cnccc1SC + nitric acid, O[N+](=O)[O-] -> CCc1cncc([N+](=O)[O-])c1SC + water, O", "type": "nitration of the aromatic ring with nitric acid", "delta_h_kcal_per_mol": -22.2, "gibbs_energy_of_reaction_kcal_per_mol": -21.0}
{"reaction": "CC(C)C(N)(O)CCCO + methane, C -> ethane, CC + CCC(N)(O)CCCO", "type": "exchange of groups with methane", "delta_h_kcal_per_mol": 1.1, "gibbs_energy_of_reaction_kcal_per_mol": 0.3}
{"reaction": "CC(C)C(N)(O)CCCO -> CC(C)=C(N)CCCO + water, O", "type": "loss of water", "delta_h_kcal_per_mol": 11.3, "gibbs_energy_of_reaction_kcal_per_mol": -1.7}
{"reaction": "CP(C)C1C(=O)NC1c1ccc(C#N)cc1 + water, O -> CP(C)C1C(=O)NC1c1ccc(C(N)=O)cc1", "type": "addition of water to the C≡N bond", "delta_h_kcal_per_mol": -17.6, "gibbs_energy_of_reaction_kcal_per_mol": -6.1}
{"reaction": "CP(C)C1C(=O)NC1c1ccc(C#N)cc1 + chlorine, ClCl -> CP(C)C1(Cl)C(=O)NC1c1ccc(C#N)cc1 + hydrogen chloride, Cl", "type": "chlorination of a saturated carbon", "delta_h_kcal_per_mol": -27.4, "gibbs_energy_of_reaction_kcal_per_mol": -26.5}
{"reaction": "N=C=NCc1cccs1 + chlorine, ClCl -> N=C=NCc1ccc(Cl)s1 + hydrogen chloride, Cl", "type": "chlorination of the aromatic ring", "delta_h_kcal_per_mol": -24.5, "gibbs_energy_of_reaction_kcal_per_mol": -23.9}
{"reaction": "N=C=NCc1cccs1 + methane, C -> CN=C=N + 2-methylthiophene, Cc1cccs1", "type": "exchange of groups with methane", "delta_h_kcal_per_mol": 3.4, "gibbs_energy_of_reaction_kcal_per_mol": 0.7}